Bond strengths, calculated (gas phase, 298.15 K, from a machine-learned potential, ±0.4 kcal/mol)

**O=S(=O)(O)OCCO**

| bond | radicals formed | bond dissociation enthalpy (kcal/mol) |
| --- | --- | --- |
| O-H | [O]S(=O)(=O)OCCO + [H] | 112.8 |
| O-H | [O]CCOS(=O)(=O)O + [H] | 108.9 |
| C-H | O=S(=O)(O)O[CH]CO + [H] | 101.1 |
| C-O | [CH2]COS(=O)(=O)O + [OH] | 99.2 |
| C-H | O=S(=O)(O)OC[CH]O + [H] | 97.7 |
| O-S | O=[S](=O)OCCO + [OH] | 96.6 |
| C-O | [O]S(=O)(=O)O + [CH2]CO | 95.0 |
| C-C | [CH2]OS(=O)(=O)O + [CH2]O | 93.3 |
| O-S | O=[S](=O)O + [O]CCO | 88.2 |

**O=S(=O)(O)OCO**

| bond | radicals formed | bond dissociation enthalpy (kcal/mol) |
| --- | --- | --- |
| O-H | [O]S(=O)(=O)OCO + [H] | 110.3 |
| O-H | [O]COS(=O)(=O)O + [H] | 106.8 |
| C-O | [CH2]OS(=O)(=O)O + [OH] | 102.6 |
| C-H | O=S(=O)(O)O[CH]O + [H] | 98.9 |
| C-O | [O]S(=O)(=O)O + [CH2]O | 93.6 |
| O-S | O=[S](=O)OCO + [OH] | 93.3 |
| O-S | O=[S](=O)O + [O]CO | 83.3 |